Reaction energies (calculated, gas phase, 298.15 K, ±0.6 kcal/mol):

reaction	type	reaction enthalpy (kcal/mol)	ΔG (kcal/mol)
C1OCC2CCC2O1 + [H][H] = C1CCOCOCC1	opening of the four-membered ring with hydrogen	-28.6	-20.6
C1OCC2CCC2O1 + ClCl = ClC1CC2OCOCC12 + Cl	chlorination of a saturated carbon	-32.0	-31.6
C1OCC2CCSC2O1 + ClCl = ClC12CCSC1OCOC2 + Cl	chlorination of a saturated carbon	-31.7	-30.8
C1OCC2CCSC2O1 + ClCl = ClC1OCOC2SCCC12 + Cl	chlorination of a saturated carbon	-30.1	-29.4
C1Oc2nsnc21 + ClCl = ClC1Oc2nsnc21 + Cl	chlorination of a saturated carbon	-26.8	-26.4
C=C(C(C)=O)C1CCC1 + C=CC=C = CC(=O)C1(C2CCC2)CC=CCC1	Diels-Alder reaction with 1,3-butadiene	-37.7	-22.4
C=C(C(C)=O)C1CCC1 + Br = CC(=O)C(CBr)C1CCC1	addition of hydrogen bromide to the C=C bond	-15.8	-5.6
C=C(C(N)=O)C1CCC1 + Cl = CC(Cl)(C(N)=O)C1CCC1	addition of hydrogen chloride to the C=C bond	-17.4	-6.2
C=C(C(N)=O)C1CCC1 + Br = CC(Br)(C(N)=O)C1CCC1	addition of hydrogen bromide to the C=C bond	-18.5	-7.3
C=C(C)c1nnon1 + C=CC=C = CC1(c2nnon2)CC=CCC1	Diels-Alder reaction with 1,3-butadiene	-37.7	-22.6
C=C(C)c1nnon1 + BrBr = CC(Br)(CBr)c1nnon1	addition of bromine to the C=C bond	-22.9	-11.3
C=C(C=O)c1nnno1 + Cl = CC(Cl)(C=O)c1nnno1	addition of hydrogen chloride to the C=C bond	-9.1	1.6
C=C(C=O)c1nnno1 + Br = O=CC(CBr)c1nnno1	addition of hydrogen bromide to the C=C bond	-11.0	-0.7
C=C(CC)c1nccs1 + O = CCC(CO)c1nccs1	addition of water to the C=C bond	-7.4	4.1
C=C(CC)c1nccs1 + ClCl = C=C(CCCl)c1nccs1 + Cl	chlorination of a saturated carbon	-29.2	-28.4
C=C(N)C1CCCCN1 + C=CC=C = NC1(C2CCCCN2)CC=CCC1	Diels-Alder reaction with 1,3-butadiene	-34.1	-18.8
C=C(N)C1CCCCN1 + O = CC(N)(O)C1CCCCN1	addition of water to the C=C bond	-14.3	-2.7
C=C(NN)N1CC1 + [H][H] = CC(NN)N1CC1	hydrogenation of the C=C bond	-26.3	-17.5
C=C(NN)N1CC1 + Cl = CC(Cl)(NN)N1CC1	addition of hydrogen chloride to the C=C bond	-16.2	-5.0